## Calculated tautomeric equilibria (gas phase, 298.15 K, from a machine-learned potential, ±3 kJ/mol)

| tautomer A | tautomer B | ΔH (A to B) (kJ/mol) | ΔG (A to B) (kJ/mol) |
| --- | --- | --- | --- |
| CNc1nc2nc(CSC)[nH]c2cc1Br | CN=c1[nH]c2[nH]c(CSC)nc2cc1Br | 85.8 | 85.7 |
| CNc1nc2nc(CSC)[nH]c2cc1Br | CNc1[nH]c2nc(CSC)nc-2cc1Br | 56.7 | 56.4 |
| CNc1nc2nc(CSC)[nH]c2cc1Br | CNc1nc2[nH]c(CSC)nc2cc1Br | -14.3 | -14.6 |
| CNc1nc2nc(CSC)[nH]c2cc1Br | CN=c1[nH]c2nc(CSC)[nH]c2cc1Br | 67.1 | 67.7 |